**Geometry (computed, gas phase, Å, at the energy minimum)**

23
C8H9N3O2S
C -1.341 -2.202 3.120
N -0.125 0.630 -0.155
O -1.169 -0.101 2.082
H -0.878 -0.011 0.043
N -0.565 1.194 2.022
S 1.390 2.567 1.001
C 1.756 1.102 -3.319
H -0.364 -1.136 -4.300
H -0.038 1.338 2.880
H -1.199 -2.666 4.089
C -0.295 -0.330 -2.320
H -1.127 -0.926 -1.966
H 2.577 1.667 -3.740
N 1.148 0.252 -4.147
C 1.413 1.306 -1.986
H -0.860 -2.811 2.356
C -0.703 -0.850 3.130
C 0.133 -0.447 -3.630
H -2.398 -2.125 2.881
O 0.098 -0.431 3.915
C 0.241 1.396 0.895
H 1.950 2.016 -1.382
C 0.354 0.567 -1.469
SMILES: CC(=O)ONC(=S)Nc1ccncc1